## Conformers of O=C([C@H]1CCNC1)[C@H](CCCn1cnnc1)[C@@H]1CC[C@@H](CO)CC1, computed (isolated molecules, atoms numbered as in the SMILES, hydrogens last, machine-learned potential, ±0.4 kJ/mol)

conformer,shape,ΔE (kJ/mol)
1,O1-C2-C3-C4 -43°; O1-C2-C8-C9 14°; C2-C8-C9-C10 68°; C8-C9-C10-C11 -177°; C9-C10-C11-N12 61°; C8 on C17 equatorial; C21 on C20 equatorial,0.00
2,O1-C2-C3-C4 -46°; O1-C2-C8-C9 13°; C2-C8-C9-C10 72°; C8-C9-C10-C11 -178°; C9-C10-C11-N12 -59°; C8 on C17 equatorial; C21 on C20 equatorial,0.51
3,O1-C2-C3-C4 -147°; O1-C2-C8-C9 3°; C2-C8-C9-C10 68°; C8-C9-C10-C11 76°; C9-C10-C11-N12 -67°; C8 on C17 equatorial; C21 on C20 equatorial,5.41
4,O1-C2-C3-C4 -92°; O1-C2-C8-C9 39°; C2-C8-C9-C10 58°; C8-C9-C10-C11 176°; C9-C10-C11-N12 57°; C8 on C17 equatorial; C21 on C20 equatorial,8.10
5,O1-C2-C3-C4 -125°; O1-C2-C8-C9 14°; C2-C8-C9-C10 72°; C8-C9-C10-C11 -174°; C9-C10-C11-N12 180°; C8 on C17 equatorial; C21 on C20 equatorial,13.37